## Computed effects of one substituent (isolated molecules, 298.15 K, from a machine-learned potential, ±0.02 eV)

### Deprotonation enthalpy

substituent: molecule; product; deprotonation enthalpy (eV)
nitro: CC(=O)Oc1cccc(NC(=O)C[N+](=O)[O-])c1; CC(=O)Oc1cccc([N-]C(=O)C[N+](=O)[O-])c1; 14.348
carbamoyl: CC(=O)Oc1cccc(NC(=O)CC(N)=O)c1; CC(=O)Oc1cccc([N-]C(=O)CC(N)=O)c1; 14.483
hydroxy: CC(=O)Oc1cccc(NC(=O)CO)c1; CC(=O)Oc1cccc([N-]C(=O)CO)c1; 14.603
bromo: CC(=O)Oc1cccc(NC(=O)CBr)c1; CC(=O)Oc1cccc([N-]C(=O)CBr)c1; 14.641
methyl: CCC(=O)Nc1cccc(OC(C)=O)c1; CCC(=O)[N-]c1cccc(OC(C)=O)c1; 14.870
amino: CC(=O)Oc1cccc(NC(=O)CN)c1; CC(=O)Oc1cccc([N-]C(=O)CN)c1; 14.917
aminomethyl: CC(=O)Oc1cccc(NC(=O)CCN)c1; CC(=O)Oc1cccc([N-]C(=O)CCN)c1; 14.947
methoxy: COCC(=O)Nc1cccc(OC(C)=O)c1; COCC(=O)[N-]c1cccc(OC(C)=O)c1; 14.959

### Proton affinity

substituent: molecule; product; proton affinity (eV)
chloro: CC(=O)Oc1cnc(Cl)nc1; CC(=O)Oc1cnc(Cl)[nH+]c1; 9.116
bromo: CC(=O)Oc1cnc(Br)nc1; CC(=O)Oc1cnc(Br)[nH+]c1; 9.161
formyl: CC(=O)Oc1cnc(C=O)nc1; CC(=O)Oc1cnc(C=O)[nH+]c1; 9.330
hydroxy: CC(=O)Oc1cnc(O)nc1; CC(=O)Oc1cnc(O)[nH+]c1; 9.379
phenyl: CC(=O)Oc1cnc(-c2ccccc2)nc1; CC(=O)Oc1cnc(-c2ccccc2)[nH+]c1; 9.607
hydroxymethyl: CC(=O)Oc1cnc(CO)nc1; CC(=O)Oc1cnc(CO)[nH+]c1; 9.622
benzyl: CC(=O)Oc1cnc(Cc2ccccc2)nc1; CC(=O)Oc1cnc(Cc2ccccc2)[nH+]c1; 9.774
aminomethyl: CC(=O)Oc1cnc(CN)nc1; CC(=O)Oc1cnc(CN)[nH+]c1; 9.883